**Electron affinities of radicals (computed, isolated molecules, 298.15 K, ±1.8 kJ/mol)**

radical,anion,electron affinity (kJ/mol)
[C]#CC(=O)C1CO1,[C-]#CC(=O)C1CO1,373.1
C#CC(=O)[C]1CO1,C#CC(=O)[C-]1CO1,180.7